Heats of reaction, calculated (gas phase, 298.15 K, ±0.03 eV)

reaction: type, reaction enthalpy (eV), Gibbs energy of reaction (eV)
- CC(C)(C)C + CCOC=O -> CC(C)(C)CCOC=O + C: reverse of the exchange of groups with methane, -0.036, 0.002
- CC(C)(CCl)CCOC=O + Cl -> CC(C)(C)CCOC=O + ClCl: reverse of the chlorination of a saturated carbon, 1.244, 1.196
- O=COCCC(=O)OCCl + Cl -> COC(=O)CCOC=O + ClCl: reverse of the chlorination of a saturated carbon, 1.212, 1.180
- COC(=O)CCOC(=O)O + O -> COC(=O)CCOC=O + OO: reverse of the oxidation of the C(=O)-H group with hydrogen peroxide, 3.523, 3.470
- CCOC + CCOC=O -> COCCCOC=O + C: reverse of the exchange of groups with methane, -0.113, -0.010
- COCCC(Cl)OC=O + Cl -> COCCCOC=O + ClCl: reverse of the chlorination of a saturated carbon, 1.216, 1.176